Bond strengths, computed (gas phase, 298.15 K, ±0.5 kcal/mol)

CC=Cc1cccc([N+](=O)[O-])c1

bond: radicals formed | bond dissociation enthalpy (kcal/mol)
- C-N: CC=Cc1c[c]ccc1 + O=[N+][O-] | 73.8
- C-H: [CH2]C=Cc1cccc([N+](=O)[O-])c1 + [H] (hydrogen atom) | 83.3
- C-C: [CH3] (methyl radical) + [CH]=Cc1cccc([N+](=O)[O-])c1 | 102.0
- C-H: CC=[C]c1cccc([N+](=O)[O-])c1 + [H] (hydrogen atom) | 104.7
- C-H: C[C]=Cc1cccc([N+](=O)[O-])c1 + [H] (hydrogen atom) | 107.8
- C-H: CC=Cc1[c]ccc([N+](=O)[O-])c1 + [H] (hydrogen atom) | 112.6
- C-H: CC=Cc1c[c]cc([N+](=O)[O-])c1 + [H] (hydrogen atom) | 113.4
- C-H: CC=Cc1[c]c([N+](=O)[O-])ccc1 + [H] (hydrogen atom) | 114.7
- C-H: CC=Cc1cc[c]c([N+](=O)[O-])c1 + [H] (hydrogen atom) | 115.9
- C-C: [CH]=CC + O=[N+]([O-])c1c[c]ccc1 | 117.7

CCC=Cc1cccc(Br)c1

- C-C: [CH3] (methyl radical) + [CH2]C=Cc1cccc(Br)c1 | 70.7
- C-H: C[CH]C=Cc1cccc(Br)c1 + [H] (hydrogen atom) | 79.8
- C-Br: CCC=Cc1c[c]ccc1 + [Br] (bromine atom) | 82.1
- C-C: [CH2]C (ethyl radical) + [CH]=Cc1cccc(Br)c1 | 100.6
- C-H: [CH2]CC=Cc1cccc(Br)c1 + [H] (hydrogen atom) | 102.1
- C-H: CCC=[C]c1cccc(Br)c1 + [H] (hydrogen atom) | 104.2
- C-H: CC[C]=Cc1cccc(Br)c1 + [H] (hydrogen atom) | 107.9
- C-H: CCC=Cc1c[c]cc(Br)c1 + [H] (hydrogen atom) | 112.7
- C-H: CCC=Cc1[c]ccc(Br)c1 + [H] (hydrogen atom) | 112.7
- C-H: CCC=Cc1[c]c(Br)ccc1 + [H] (hydrogen atom) | 113.2
- C-H: CCC=Cc1cc[c]c(Br)c1 + [H] (hydrogen atom) | 114.4
- C-C: [CH]=CCC + Brc1c[c]ccc1 | 117.2